**Proton affinities, calculated (isolated molecules, 298.15 K, from a machine-learned potential, ±2 kJ/mol)**

**c1coc(C2CSCS2)c1**

ion formed: atom; proton affinity (kJ/mol)
- c1coc(C2CSC[SH+]2)c1: S; 843
- c1coc(C2C[SH+]CS2)c1: S; 842

**c1csc(C2CSCS2)c1**

- c1csc(C2CSC[SH+]2)c1: S; 843
- c1csc(C2C[SH+]CS2)c1: S; 838

**C#CC1NC1CN**

- C#CC1NC1C[NH3+]: N; 946
- C#CC1[NH2+]C1CN: N; 941

**C#CC1NC1N(C)C**

- C#CC1NC1[NH+](C)C: N; 954
- C#CC1[NH2+]C1N(C)C: N; 923

**C#CCC1NC1C(=C)C**

- C#CCC1[NH2+]C1C(=C)C: N; 942

**C#CCC1NC1C(N)=O**

- C#CCC1[NH2+]C1C(N)=O: N; 931
- C#CCC1NC1C(N)=[OH+]: O; 893